# Computed conformers of CN(COc1ccccc1)C(=O)CF (isolated molecules, atoms numbered as in the SMILES, hydrogens last, ±0.1 kcal/mol)

| conformer | shape | ΔE (kcal/mol) |
| --- | --- | --- |
| 1 | C1-N2-C3-O4 -58°; N2-C3-O4-C5 -72°; C3-O4-C5-C6 -8°; C1-N2-C11-O12 178°; N2-C11-C13-F14 -51° | 0.00 |
| 2 | C1-N2-C3-O4 -55°; N2-C3-O4-C5 -72°; C3-O4-C5-C6 172°; C1-N2-C11-O12 -175°; N2-C11-C13-F14 46° | 0.15 |
| 3 | C1-N2-C3-O4 -75°; N2-C3-O4-C5 178°; C3-O4-C5-C6 -179°; C1-N2-C11-O12 -4°; N2-C11-C13-F14 51° | 1.01 |
| 4 | C1-N2-C3-O4 -50°; N2-C3-O4-C5 -68°; C3-O4-C5-C6 167°; C1-N2-C11-O12 176°; N2-C11-C13-F14 177° | 1.10 |